Calculated tautomers (isolated molecules, 298.15 K, ±0.3 to 0.7 kcal/mol):

tautomer A                          tautomer B                          ΔH (A to B) (kcal/mol)  ΔG (A to B) (kcal/mol)
CCC(C#N)C(=O)NCOC(C)=O              C=C(O)OCNC(O)=C(C#N)CC              43.9                    44.1
CCC(C#N)C(=O)NCOC(C)=O              CCC(C#N)C(O)=NCOC(C)=O              14.5                    15.0
CCC(C#N)C(=O)NCOC(C)=O              C=C(O)OCNC(=O)C(C#N)CC              27.9                    28.1
CCC(C#N)C(=O)NCOC(C)=O              C=C(O)OCN=C(O)C(C#N)CC              43.1                    44.0
O=[N+]([O-])COc1cccc(Cl)c1          [O-][N+](O)=COc1cccc(Cl)c1          15.5                    14.9
C=NOC(=O)Cc1ccncc1                  C=NOC(O)=Cc1ccncc1                  15.6                    15.5
C=NOC(=O)Cc1ccncc1                  C=NOC(=O)C=C1C=CNC=C1               10.7                    10.4
CC#C[SiH2]COC(C)=O                  C=C(O)OC[SiH2]C#CC                  25.7                    26.5
CCC1CC(=O)N(C(C)=O)C1               C=C(O)N1CC(CC)CC1=O                 16.8                    17.5
CCC1CC(=O)N(C(C)=O)C1               CCC1C=C(O)N(C(C)=O)C1               19.2                    19.2
CCC1CC(=O)N(C(C)=O)C1               C=C(O)N1CC(CC)C=C1O                 46.3                    46.7
CN(CN)C(=O)C[N+](=O)[O-]            CN(CN)C(O)=C[N+](=O)[O-]            5.4                     6.1
CN(CN)C(=O)C[N+](=O)[O-]            CN(CN)C(=O)C=[N+]([O-])O            9.9                     9.9
CN(CN)C(=O)C[N+](=O)[O-]            CN(CN)C(O)=C=[N+]([O-])O            48.8                    48.9
O=C(CCl)NO                          ONC(O)=CCl                          20.7                    21.0
O=C(CCl)NO                          ON=C(O)CCl                          2.7                     2.8
O=C(CCl)NO                          O=NC(O)CCl                          24.7                    24.8
C[Si](C)(C)C(O)CC(=O)Cc1ccc(Cl)cc1  C[Si](C)(C)C(O)CC(O)=Cc1ccc(Cl)cc1  6.5                     6.7
C[Si](C)(C)C(O)CC(=O)Cc1ccc(Cl)cc1  C[Si](C)(C)C(O)C=C(O)Cc1ccc(Cl)cc1  8.8                     8.3